Conformers (calculated, isolated molecules, atoms numbered as in the SMILES, hydrogens last, ±0.004 eV)

**CS[C@H]1CCC[C@@H](ON=O)C1**

conformer	shape	energy above the lowest (eV)
1	C1-S2-C3-C4 171°; C6-C7-O8-N9 -148°; C7-O8-N9-O10 -177°; S2 on C3 equatorial; O8 on C7 equatorial	0.000
2	C1-S2-C3-C4 170°; C6-C7-O8-N9 -91°; C7-O8-N9-O10 177°; S2 on C3 equatorial; O8 on C7 equatorial	0.001
3	C1-S2-C3-C4 70°; C6-C7-O8-N9 -148°; C7-O8-N9-O10 -177°; S2 on C3 equatorial; O8 on C7 equatorial	0.004
4	C1-S2-C3-C4 68°; C6-C7-O8-N9 -93°; C7-O8-N9-O10 177°; S2 on C3 equatorial; O8 on C7 equatorial	0.005
5	C1-S2-C3-C4 -63°; C6-C7-O8-N9 -87°; C7-O8-N9-O10 177°; S2 on C3 equatorial; O8 on C7 equatorial	0.021

**c1ncc(CN[C@H]2Cc3ccoc3CCN2)o1**

conformer	shape	energy above the lowest (eV)
1	C3-C4-C5-N6 -105°; C4-C5-N6-C7 -74°; C5-N6-C7-C8 168°	0.000
2	C3-C4-C5-N6 -116°; C4-C5-N6-C7 -176°; C5-N6-C7-C8 168°	0.009
3	C3-C4-C5-N6 -114°; C4-C5-N6-C7 175°; C5-N6-C7-C8 174°	0.040
4	C3-C4-C5-N6 116°; C4-C5-N6-C7 -70°; C5-N6-C7-C8 91°	0.074
5	C3-C4-C5-N6 -104°; C4-C5-N6-C7 106°; C5-N6-C7-C8 174°	0.081

**Cc1cccc(CNc2ccc3c(c2)CCN3)c1[Si](C)(C)C**

conformer	shape	energy above the lowest (eV)
1	C5-C6-C7-N8 -117°; C6-C7-N8-C9 175°; C7-N8-C9-C10 17°; C6-C18-Si19-C20 -101°	0.000
2	C5-C6-C7-N8 -76°; C6-C7-N8-C9 -168°; C7-N8-C9-C10 -22°; C6-C18-Si19-C20 -166°	0.068
3	C5-C6-C7-N8 134°; C6-C7-N8-C9 -78°; C7-N8-C9-C10 -162°; C6-C18-Si19-C20 -31°	0.071
4	C5-C6-C7-N8 -115°; C6-C7-N8-C9 175°; C7-N8-C9-C10 19°; C6-C18-Si19-C20 23°	0.073
5	C5-C6-C7-N8 -20°; C6-C7-N8-C9 -83°; C7-N8-C9-C10 -160°; C6-C18-Si19-C20 40°	0.088

**N#CCC=C=CCCc1ccccc1**

conformer	shape	energy above the lowest (eV)
1	C2-C3-C4-C5 -122°; C5-C6-C7-C8 -102°; C6-C7-C8-C9 59°; C7-C8-C9-C10 65°	0.000
2	C2-C3-C4-C5 -134°; C5-C6-C7-C8 -11°; C6-C7-C8-C9 -60°; C7-C8-C9-C10 -42°	0.025
3	C2-C3-C4-C5 119°; C5-C6-C7-C8 -102°; C6-C7-C8-C9 61°; C7-C8-C9-C10 69°	0.035
4	C2-C3-C4-C5 120°; C5-C6-C7-C8 -6°; C6-C7-C8-C9 -61°; C7-C8-C9-C10 147°	0.060
5	C2-C3-C4-C5 -119°; C5-C6-C7-C8 -116°; C6-C7-C8-C9 -179°; C7-C8-C9-C10 -81°	0.126